Conformers, calculated (gas phase, atoms numbered as in the SMILES, hydrogens last, machine-learned potential, ±0.1 kcal/mol):

Cc1cccc(OC(=O)[C@@H]2CCS[C@H]3CC[C@@H]32)c1:

conformer: shape, energy above the lowest (kcal/mol)
- 1: C5-C6-O7-C8 -124°; C6-O7-C8-O9 4°; O7-C8-C10-C11 -164°; C8 on C10 axial; C15 on C14 equatorial; C16 on C17 equatorial, 0.00
- 2: C5-C6-O7-C8 119°; C6-O7-C8-O9 0°; O7-C8-C10-C11 -160°; C8 on C10 axial; C15 on C14 equatorial; C16 on C17 equatorial, 0.06
- 3: C5-C6-O7-C8 61°; C6-O7-C8-O9 5°; O7-C8-C10-C11 -164°; C8 on C10 axial; C15 on C14 equatorial; C16 on C17 equatorial, 0.08
- 4: C5-C6-O7-C8 122°; C6-O7-C8-O9 -4°; O7-C8-C10-C11 -66°; C8 on C10 axial; C15 on C14 equatorial; C16 on C17 equatorial, 0.54
- 5: C5-C6-O7-C8 -64°; C6-O7-C8-O9 -3°; O7-C8-C10-C11 -71°; C8 on C10 axial; C15 on C14 equatorial; C16 on C17 equatorial, 0.64

Cc1cccc(OC(=O)[C@@H]2CCS[C@H]3CC[C@H]32)c1:

- 1: C5-C6-O7-C8 101°; C6-O7-C8-O9 -1°; O7-C8-C10-C11 -71°; C8 on C10 axial; C15 on C14 axial; C16 on C17 axial, 0.00
- 2: C5-C6-O7-C8 -80°; C6-O7-C8-O9 -1°; O7-C8-C10-C11 -71°; C8 on C10 axial; C15 on C14 axial; C16 on C17 axial, 0.05
- 3: C5-C6-O7-C8 65°; C6-O7-C8-O9 -1°; O7-C8-C10-C11 -69°; C8 on C10 axial; C15 on C14 axial; C16 on C17 axial, 0.06
- 4: C5-C6-O7-C8 -60°; C6-O7-C8-O9 0°; O7-C8-C10-C11 111°; C8 on C10 axial; C15 on C14 axial; C16 on C17 axial, 0.75
- 5: C5-C6-O7-C8 117°; C6-O7-C8-O9 0°; O7-C8-C10-C11 103°; C8 on C10 axial; C15 on C14 axial; C16 on C17 axial, 0.77

Cc1cccc(OC(=O)c2cnccc2/C=C(/C(=O)O)C(F)F)c1:

- 1: C5-C6-O7-C8 121°; C6-O7-C8-O9 -2°; O7-C8-C10-C11 -5°; C14-C15-C16-C17 -56°; C16-C17-C18-O19 176°, 0.00
- 2: C5-C6-O7-C8 83°; C6-O7-C8-O9 1°; O7-C8-C10-C11 4°; C14-C15-C16-C17 56°; C16-C17-C18-O19 -176°, 0.11
- 3: C5-C6-O7-C8 118°; C6-O7-C8-O9 -9°; O7-C8-C10-C11 156°; C14-C15-C16-C17 91°; C16-C17-C18-O19 -176°, 1.45
- 4: C5-C6-O7-C8 120°; C6-O7-C8-O9 -10°; O7-C8-C10-C11 155°; C14-C15-C16-C17 93°; C16-C17-C18-O19 -175°, 1.46
- 5: C5-C6-O7-C8 105°; C6-O7-C8-O9 -10°; O7-C8-C10-C11 154°; C14-C15-C16-C17 91°; C16-C17-C18-O19 -166°, 2.93

Cc1cccc(OC(F)(F)F)c1C(=O)O[C@@]1(C#N)CCCSCC1:

- 1: C5-C6-O7-C8 -78°; C6-O7-C8-F9 -58°; C6-C12-C13-O14 -127°; C12-C13-O15-C16 173°; C13-O15-C16-C17 -60°, 0.00
- 2: C5-C6-O7-C8 -63°; C6-O7-C8-F9 -46°; C6-C12-C13-O14 119°; C12-C13-O15-C16 -178°; C13-O15-C16-C17 56°, 0.81
- 3: C5-C6-O7-C8 67°; C6-O7-C8-F9 46°; C6-C12-C13-O14 -130°; C12-C13-O15-C16 179°; C13-O15-C16-C17 56°, 1.51
- 4: C5-C6-O7-C8 91°; C6-O7-C8-F9 58°; C6-C12-C13-O14 132°; C12-C13-O15-C16 -179°; C13-O15-C16-C17 57°, 1.68
- 5: C5-C6-O7-C8 10°; C6-O7-C8-F9 176°; C6-C12-C13-O14 -120°; C12-C13-O15-C16 180°; C13-O15-C16-C17 -55°, 1.80

Cc1cccc(OC(F)(F)F)c1/C(C#N)=C/c1nnno1:

- 1: C5-C6-O7-C8 63°; C6-O7-C8-F9 168°; C6-C12-C13-C14 -115°; C13-C16-C17-N18 -180°, 0.00
- 2: C5-C6-O7-C8 -10°; C6-O7-C8-F9 -175°; C6-C12-C13-C14 -67°; C13-C16-C17-N18 -179°, 0.71
- 3: C5-C6-O7-C8 64°; C6-O7-C8-F9 167°; C6-C12-C13-C14 -115°; C13-C16-C17-N18 -3°, 0.98
- 4: C5-C6-O7-C8 16°; C6-O7-C8-F9 173°; C6-C12-C13-C14 70°; C13-C16-C17-N18 8°, 1.92

Cc1cccc(O[C@@]2(N(C)C)CC[C@@H]3CCNC[C@@H]3C2)c1:

- 1: C5-C6-O7-C8 147°; C6-O7-C8-N9 76°; O7-C8-N9-C10 60°, 0.00
- 2: C5-C6-O7-C8 37°; C6-O7-C8-N9 -75°; O7-C8-N9-C10 171°, 0.07
- 3: C5-C6-O7-C8 -30°; C6-O7-C8-N9 72°; O7-C8-N9-C10 59°, 1.60
- 4: C5-C6-O7-C8 -90°; C6-O7-C8-N9 -163°; O7-C8-N9-C10 -57°, 2.46